# Binding of pairs of molecules, computed (gas phase, best geometry found, against the relaxed molecules far apart, machine-learned potential, ±0.1 kcal/mol)

| pair | energy gained on contact (kcal/mol) | closest contact |
| --- | --- | --- |
| [SiH4] with ethylene glycol (OCCO) | 2.4 | H···H 2.34 Å |
| [SiH3]c1cnc[nH]1 with furan (c1ccoc1) | 5.9 | H···C 2.42 Å |
| C=C[N+](=O)[O-] with N-methylacetamide (CNC(C)=O) | 6.5 | H···O 2.11 Å |
| N#CCN1CC1 with aniline (Nc1ccccc1) | 6.5 | H···N 2.59 Å |
| N#CCN with water (O) | 6.7 | H···O 2.21 Å |
| O[C@@H]1O[C@@H]1F with hydrogen fluoride (F) | 7.2 | O···H 1.74 Å |
| CC(=C=O)C#N with phenol (Oc1ccccc1) | 7.6 | N···H 2.40 Å |
| formamide (NC=O) with ethylene glycol (OCCO) | 12.8 | O···H 1.85 Å |